A distorted molecule, calculated positions (bohr) and forces (hartree/bohr, ±0.00018). Atoms in the order of the SMILES, hydrogens last

CC(C)[C@H](O)/C=C\c1cccs1:

Energy above the relaxed shape: 0.2477 hartree

atom x y z Fx Fy Fz
C1 5.409 -1.335 -2.143 -0.0017 -0.1075 0.1080
C2 2.756 -1.262 -2.878 0.0040 0.0627 -0.0365
C3 2.830 1.180 -4.328 -0.1124 0.0722 -0.0202
C4 0.751 -1.189 -0.927 0.0757 -0.0409 0.0437
O5 0.983 -3.659 0.551 0.3547 0.1564 -0.0416
C6 -1.689 -1.094 -1.706 -0.1909 0.0146 -0.0652
C7 -4.027 -0.099 -0.385 0.2237 -0.0852 -0.0731
C8 -3.830 0.910 1.879 0.0652 -0.0101 0.1019
C9 -2.153 0.452 3.864 0.0352 0.0088 0.0561
C10 -2.761 2.017 6.187 0.0127 -0.0545 -0.0329
C11 -5.020 3.146 5.777 0.0055 0.0352 0.0024
S12 -6.027 2.828 2.692 -0.0658 0.0590 0.0409
H13 6.057 -0.006 -0.805 -0.0050 0.0251 0.0164
H14 5.537 -3.335 -0.841 0.0084 0.0485 -0.0358
H15 6.804 -1.398 -3.470 0.0269 -0.0070 -0.0469
H16 2.365 -2.381 -4.404 -0.0110 -0.0563 -0.0257
H17 4.067 1.307 -5.925 0.0097 -0.0015 -0.0012
H18 0.563 1.937 -5.281 0.0602 -0.0329 0.0195
H19 2.830 2.840 -3.083 0.0204 -0.0025 -0.0005
H20 1.085 0.588 -0.020 0.0104 0.0040 0.0384
H21 -0.394 -4.136 0.700 -0.3468 -0.1202 0.0395
H22 -2.053 -1.862 -3.745 0.0013 0.0138 0.0393
H23 -5.599 0.023 -1.205 -0.1227 0.0010 -0.0788
H24 -0.459 -0.884 4.041 -0.0319 0.0186 -0.0161
H25 -1.770 1.908 8.069 -0.0102 0.0037 -0.0289
H26 -5.563 4.721 6.966 -0.0155 -0.0051 -0.0028